Computed conformers of C#CC[C@H](C=O)/C=C/C(F)F (gas phase, atoms numbered as in the SMILES, hydrogens last, ±0.4 kJ/mol):

| conformer | shape | energy above the lowest (kJ/mol) |
| --- | --- | --- |
| 1 | C2-C3-C4-C5 -175°; C3-C4-C5-O6 -5°; C3-C4-C7-C8 -127°; C7-C8-C9-F10 -121° | 0.0 |
| 2 | C2-C3-C4-C5 -168°; C3-C4-C5-O6 3°; C3-C4-C7-C8 1°; C7-C8-C9-F10 -121° | 2.8 |
| 3 | C2-C3-C4-C5 -59°; C3-C4-C5-O6 157°; C3-C4-C7-C8 3°; C7-C8-C9-F10 121° | 4.4 |
| 4 | C2-C3-C4-C5 72°; C3-C4-C5-O6 11°; C3-C4-C7-C8 -128°; C7-C8-C9-F10 9° | 5.7 |
| 5 | C2-C3-C4-C5 62°; C3-C4-C5-O6 -137°; C3-C4-C7-C8 -120°; C7-C8-C9-F10 -10° | 6.7 |